## Enthalpies of isomers (calculated, isolated molecules, 298.15 K, from a machine-learned potential, ±1.1 kJ/mol)

### C10H21FN2OS

| isomer | enthalpy above the lowest of these (kJ/mol) |
| --- | --- |
| CCO[C@@]1(S)CNCC[C@@]1(CF)N(C)C | 0 |
| CCO[C@@]1(S)CNCC[C@]1(CF)N(C)C | 4 |

### C17H19N

| isomer | enthalpy above the lowest of these (kJ/mol) |
| --- | --- |
| CC(C)(C)[C@H]1C=C[C@H](c2ccc(C#N)cc2)C=C1 | 0 |
| CC(C)(C)[C@H]1C=C[C@@H](c2ccc(C#N)cc2)C=C1 | 0 |